## Reaction enthalpies from bond strengths (computed, gas phase, 298.15 K, bond dissociation enthalpies in kcal/mol, from a machine-learned potential, ±0.5 kcal/mol)

CCCC(=NCc1ccncc1)OC + Br -> COC(CBr)=NCc1ccncc1 + CC; broken C-C in CCCC(=NCc1ccncc1)OC 82.4, Br-H in Br 87.2; formed C-Br in COC(CBr)=NCc1ccncc1 61.5, C-H in CC 101.0; ΔH 169.6 - 162.5 = 7.1 kcal/mol

CCN=C(C)OC + N -> COC(C)=NCCN + [H][H]; broken C-H in CCN=C(C)OC 102.2, N-H in N 107.2; formed C-N in COC(C)=NCCN 87.6, H-H in [H][H] 104.1; ΔH 209.4 - 191.7 = 17.7 kcal/mol

CCN=C(CC#N)OC + N -> N#CCN + CCN=COC; broken C-C in CCN=C(CC#N)OC 84.6, N-H in N 107.2; formed C-N in N#CCN 77.8, C-H in CCN=COC 102.4; ΔH 191.8 - 180.2 = 11.6 kcal/mol

CCN=C(COC(C)=O)OC + O -> CC(=O)OCO + CCN=COC; broken C-C in CCN=C(COC(C)=O)OC 90.1, O-H in O 118.6; formed C-O in CC(=O)OCO 100.7, C-H in CCN=COC 102.4; ΔH 208.7 - 203.1 = 5.6 kcal/mol